Vibrations, calculated (isolated molecules, harmonic):

CC(C)(C)[C@@]1(B(O)O)CCC[C@@H]2Cc3ncsc3C[C@H](C#N)[C@H]21, C17H25BN2O2S

Frequencies (harmonic, cm-1): 32, 43, 64, 72, 98, 112, 134, 140, 155, 177, 205, 219, 240, 252, 259, 274, 282, 295, 302, 316, 324, 328, 350, 352, 378, 396, 414, 421, 428, 457, 470, 503, 516, 534, 558, 561, 575, 582, 596, 630, 656, 674, 707, 719, 757, 803, 810, 831, 854, 856, 883, 897, 904, 919, 938, 942, 947, 956, 974, 1000, 1007, 1017, 1033, 1038, 1050, 1059, 1071, 1091, 1113, 1118, 1139, 1143, 1162, 1181, 1217, 1235, 1244, 1249, 1253, 1256, 1268, 1283, 1296, 1318, 1335, 1339, 1348, 1360, 1379, 1386, 1389, 1392, 1396, 1400, 1406, 1407, 1411, 1415, 1436, 1462, 1479, 1482, 1484, 1493, 1496, 1499, 1505, 1507, 1523, 1529, 1530, 1598, 2286, 2994, 2999, 3005, 3023, 3030, 3037, 3043, 3047, 3051, 3065, 3076, 3077, 3086, 3093, 3095, 3104, 3105, 3124, 3129, 3131, 3140, 3170, 3228, 3839, 3900
Zero-point energy: 11.107 eV
Entropy at 298.15 K (vibrations below 60 cm^-1 counted as 60): 628.7 J/(mol K)
Rotational constants (GHz): 0.432, 0.173, 0.166

CC(C)(C)[C@@]1(Br)CC[C@@H](NN)CC[C@@]2(C(F)F)CNCCN[C@H]21, C16H31BrF2N4

Frequencies (harmonic, cm-1): 44, 59, 75, 89, 103, 114, 128, 143, 152, 161, 187, 189, 206, 215, 232, 235, 255, 259, 267, 269, 289, 301, 307, 314, 322, 344, 363, 370, 377, 392, 407, 426, 442, 453, 461, 473, 500, 518, 530, 544, 557, 591, 650, 679, 709, 754, 779, 784, 792, 816, 840, 851, 881, 889, 906, 939, 940, 957, 961, 964, 971, 984, 1009, 1026, 1039, 1045, 1053, 1057, 1068, 1074, 1088, 1115, 1121, 1132, 1153, 1164, 1171, 1173, 1187, 1195, 1208, 1220, 1232, 1236, 1263, 1267, 1277, 1288, 1301, 1307, 1315, 1327, 1347, 1352, 1358, 1373, 1381, 1385, 1392, 1396, 1400, 1402, 1404, 1410, 1418, 1423, 1430, 1440, 1474, 1482, 1487, 1489, 1492, 1495, 1499, 1502, 1507, 1510, 1512, 1513, 1519, 1523, 1533, 1539, 1672, 2926, 2931, 3011, 3019, 3027, 3036, 3042, 3047, 3048, 3053, 3072, 3081, 3095, 3098, 3099, 3101, 3105, 3108, 3115, 3117, 3129, 3134, 3145, 3166, 3168, 3171, 3457, 3476, 3573, 3576, 3584
Zero-point energy: 13.055 eV
Entropy at 298.15 K (vibrations below 60 cm^-1 counted as 60): 661.5 J/(mol K)
Rotational constants (GHz): 0.232, 0.204, 0.168

CC(C)(C)[C@@]1(Br)CC[C@@H](NN)CC[C@]2(C(F)F)CNCCN[C@@H]21, C16H31BrF2N4

Frequencies (harmonic, cm-1): 14, 58, 62, 74, 89, 97, 123, 136, 158, 164, 185, 193, 198, 207, 215, 226, 228, 251, 258, 277, 284, 299, 308, 316, 332, 334, 351, 388, 408, 410, 424, 428, 436, 449, 465, 495, 505, 527, 530, 546, 560, 565, 584, 656, 676, 713, 778, 781, 816, 833, 839, 866, 892, 898, 920, 942, 945, 948, 951, 964, 968, 973, 1006, 1020, 1029, 1042, 1054, 1071, 1074, 1081, 1103, 1114, 1123, 1135, 1148, 1159, 1163, 1185, 1195, 1198, 1215, 1225, 1233, 1242, 1254, 1261, 1270, 1286, 1292, 1314, 1325, 1330, 1346, 1359, 1366, 1375, 1390, 1393, 1398, 1402, 1405, 1408, 1415, 1421, 1422, 1424, 1437, 1444, 1482, 1483, 1486, 1487, 1488, 1490, 1494, 1500, 1503, 1505, 1506, 1514, 1517, 1519, 1526, 1542, 1681, 2942, 2959, 3000, 3014, 3024, 3030, 3036, 3039, 3045, 3048, 3054, 3067, 3076, 3087, 3089, 3099, 3102, 3108, 3114, 3116, 3121, 3121, 3126, 3136, 3163, 3233, 3415, 3518, 3562, 3565, 3589
Zero-point energy: 13.042 eV
Entropy at 298.15 K (vibrations below 60 cm^-1 counted as 60): 668.9 J/(mol K)
Rotational constants (GHz): 0.260, 0.212, 0.157

CC(C)(C)[C@@]1(Br)CCC[C@@H]1CNc1cncnc1, C14H22BrN3

Frequencies (harmonic, cm-1): 38, 44, 50, 58, 76, 144, 153, 183, 198, 204, 233, 244, 256, 274, 295, 302, 330, 360, 378, 392, 419, 423, 440, 464, 488, 522, 545, 547, 563, 630, 633, 668, 740, 771, 825, 836, 866, 883, 890, 941, 947, 949, 952, 957, 966, 969, 987, 997, 1022, 1036, 1046, 1050, 1067, 1103, 1116, 1135, 1156, 1184, 1209, 1215, 1217, 1242, 1261, 1269, 1283, 1287, 1290, 1326, 1336, 1347, 1355, 1377, 1381, 1396, 1404, 1410, 1435, 1447, 1469, 1482, 1489, 1493, 1496, 1499, 1502, 1510, 1514, 1519, 1528, 1535, 1604, 1629, 3039, 3040, 3040, 3044, 3049, 3057, 3062, 3082, 3094, 3109, 3112, 3112, 3117, 3118, 3126, 3128, 3132, 3134, 3144, 3178, 3200, 3595
Zero-point energy: 9.448 eV
Entropy at 298.15 K (vibrations below 60 cm^-1 counted as 60): 568.3 J/(mol K)
Rotational constants (GHz): 0.538, 0.227, 0.224